Calculated geometry and vibrations (gas phase, Å, at the energy minimum):

**C#C[C@@H](Cl)c1cccc([P@@](C)[C@@H](F)C(=C)NC(C)=O)c1[Si](C)(C)C, C18H24ClFNOPSi**

48
C#C[C@@H](Cl)c1cccc([P@@](C)[C@@H](F)C(=C)NC(C)=O)c1[Si](C)(C)C
C -2.1492 2.9505 -2.4802
C -1.4362 2.0136 -2.7366
C -0.5848 0.8614 -3.0002
Cl 0.1893 1.0418 -4.6217
C 0.4632 0.6883 -1.9164
C 1.3841 1.7295 -1.7982
C 2.3566 1.6895 -0.8187
C 2.3573 0.6420 0.0920
C 1.4227 -0.3926 0.0122
P 1.4327 -1.6894 1.3145
C 2.5946 -1.0336 2.5665
C -0.2039 -1.2449 2.1401
F -0.4804 -2.2838 3.0163
C -0.2698 0.0653 2.8720
C -0.1969 0.1461 4.2040
N -0.4040 1.1453 1.9857
C -0.3643 2.4833 2.2884
C -0.4796 3.3953 1.0904
O -0.2432 2.9129 3.4181
C 0.4748 -0.4284 -1.0511
Si -0.6864 -1.8991 -1.4686
C -0.3068 -2.4327 -3.2240
C -0.4922 -3.4741 -0.4832
C -2.4737 -1.3688 -1.2453
H -2.7788 3.7788 -2.2669
H -1.2094 -0.0159 -3.1023
H 1.3352 2.5585 -2.4912
H 3.0897 2.4800 -0.7399
H 3.0871 0.6487 0.8872
H 2.4631 -1.6481 3.4573
H 3.6167 -1.1708 2.2157
H 2.4228 0.0069 2.8368
H -0.9715 -1.2605 1.3610
H -0.1054 -0.7702 4.7647
H -0.2454 1.0926 4.7112
H -0.4482 0.9197 1.0061
H 0.4552 3.9434 0.9864
H -0.6866 2.8711 0.1597
H -1.2688 4.1171 1.2869
H -0.3125 -1.6552 -3.9849
H -1.0218 -3.2026 -3.5217
H 0.6855 -2.8882 -3.2378
H -0.7784 -3.4141 0.5645
H -1.1684 -4.1862 -0.9670
H 0.5154 -3.8810 -0.5352
H -2.7446 -0.4284 -1.7238
H -3.1301 -2.1471 -1.6403
H -2.7047 -1.2660 -0.1827

Frequencies (harmonic, cm-1): 12, 24, 29, 34, 44, 57, 73, 84, 87, 100, 104, 116, 121, 128, 136, 150, 160, 176, 181, 192, 210, 224, 228, 249, 254, 256, 268, 276, 292, 315, 318, 347, 350, 374, 396, 404, 443, 453, 461, 494, 522, 542, 551, 595, 620, 635, 653, 671, 673, 689, 691, 701, 702, 704, 730, 737, 751, 769, 779, 783, 793, 815, 860, 869, 873, 878, 891, 895, 909, 933, 945, 955, 997, 1002, 1014, 1049, 1057, 1065, 1082, 1139, 1162, 1203, 1231, 1234, 1253, 1260, 1274, 1282, 1303, 1306, 1314, 1321, 1327, 1374, 1407, 1426, 1435, 1453, 1456, 1465, 1466, 1468, 1472, 1473, 1475, 1477, 1479, 1497, 1564, 1596, 1621, 1698, 1761, 2175, 3020, 3024, 3028, 3036, 3042, 3053, 3097, 3101, 3110, 3118, 3124, 3134, 3134, 3136, 3147, 3147, 3173, 3183, 3191, 3198, 3216, 3303, 3457, 3609
Zero-point energy: 236.8 kcal/mol
Entropy at 298.15 K (vibrations below 60 cm^-1 counted as 60): 775.0 J/(mol K)
Rotational constants (GHz): 0.263, 0.164, 0.132

**C#C[C@@H](Cl)c1cccc([P@@](C)[C@H](F)C(=C)NC(C)=O)c1[Si](C)(C)C, C18H24ClFNOPSi**

48
C#C[C@@H](Cl)c1cccc([P@@](C)[C@H](F)C(=C)NC(C)=O)c1[Si](C)(C)C
C -4.4840 0.3978 -3.1454
C -3.7005 1.1457 -2.6184
C -2.7255 2.0201 -1.9812
Cl -3.3772 3.7101 -1.9540
C -2.3806 1.5573 -0.5788
C -3.4571 1.4778 0.3024
C -3.2754 1.0192 1.5928
C -2.0154 0.5918 1.9820
C -0.9259 0.6489 1.1087
P 0.6678 -0.0904 1.6432
C 0.7117 0.2436 3.4480
C 0.1277 -1.8842 1.7057
F -0.8732 -2.1045 2.6478
C 1.2945 -2.7665 2.0542
C 1.3660 -3.4465 3.2013
N 2.3873 -2.7761 1.1630
C 2.3736 -2.5310 -0.1828
C 3.7257 -2.6069 -0.8468
O 1.3692 -2.2338 -0.8032
C -1.0710 1.1808 -0.2009
Si 0.3419 1.4774 -1.4650
C 0.0986 0.3156 -2.9115
C 2.1155 1.2560 -0.9183
C 0.3024 3.2921 -1.9526
H -5.1772 -0.2594 -3.6087
H -1.8512 2.0838 -2.6151
H -4.4379 1.7837 -0.0373
H -4.1080 0.9666 2.2800
H -1.8869 0.1841 2.9727
H 0.7934 1.3197 3.5940
H -0.1502 -0.1328 3.9933
H 1.6093 -0.2240 3.8518
H -0.2740 -2.1342 0.7277
H 2.2279 -4.0573 3.4308
H 0.5595 -3.3996 3.9120
H 3.2544 -3.1038 1.5508
H 4.4639 -3.1513 -0.2619
H 4.0837 -1.5896 -1.0024
H 3.6080 -3.0759 -1.8191
H -0.9090 0.2991 -3.3259
H 0.3376 -0.6962 -2.5771
H 0.7912 0.5731 -3.7160
H 2.3722 0.2162 -0.7412
H 2.7238 1.6342 -1.7464
H 2.3634 1.8292 -0.0266
H 1.0330 3.4522 -2.7489
H 0.6260 3.8852 -1.0943
H -0.6488 3.7030 -2.2824

Frequencies (harmonic, cm-1): 7, 21, 41, 46, 53, 63, 68, 79, 81, 101, 106, 112, 117, 130, 143, 151, 153, 165, 177, 189, 204, 210, 217, 230, 234, 253, 266, 268, 281, 304, 322, 346, 354, 384, 396, 423, 448, 458, 468, 492, 513, 523, 561, 584, 622, 634, 648, 666, 672, 682, 691, 700, 700, 705, 722, 731, 740, 761, 767, 784, 794, 813, 862, 865, 870, 872, 878, 882, 897, 910, 936, 970, 999, 1006, 1016, 1045, 1058, 1065, 1068, 1139, 1164, 1202, 1229, 1232, 1252, 1259, 1263, 1283, 1297, 1303, 1309, 1322, 1327, 1381, 1405, 1423, 1440, 1449, 1454, 1462, 1466, 1470, 1471, 1473, 1477, 1482, 1487, 1497, 1539, 1598, 1624, 1698, 1751, 2176, 3017, 3022, 3025, 3043, 3053, 3094, 3103, 3110, 3117, 3127, 3129, 3130, 3138, 3142, 3160, 3164, 3165, 3173, 3179, 3196, 3219, 3280, 3463, 3635
Zero-point energy: 236.5 kcal/mol
Entropy at 298.15 K (vibrations below 60 cm^-1 counted as 60): 781.0 J/(mol K)
Rotational constants (GHz): 0.311, 0.130, 0.112

**C#C[C@@H](Cl)c1cccc([P@](C)[C@H](F)C(=C)NC(C)=O)c1[Si](C)(C)C, C18H24ClFNOPSi**

48
C#C[C@@H](Cl)c1cccc([P@](C)[C@H](F)C(=C)NC(C)=O)c1[Si](C)(C)C
C -2.5007 2.3280 4.6943
C -2.2792 1.8714 3.6020
C -2.0604 1.3152 2.2761
Cl -1.9210 2.6956 1.0966
C -0.8488 0.4222 2.1312
C 0.0712 0.4015 3.1748
C 1.2365 -0.3444 3.0775
C 1.5171 -1.0039 1.8947
C 0.6171 -0.9700 0.8229
P 1.1598 -1.6017 -0.8161
C 1.7707 -3.2859 -0.4234
C 2.8196 -0.7425 -0.9798
F 3.7775 -1.2272 -0.0894
C 2.6989 0.7417 -0.7846
C 3.3167 1.3918 0.2024
N 1.7888 1.4222 -1.6236
C 1.6534 1.2350 -2.9750
C 0.7727 2.2444 -3.6679
O 2.2058 0.3353 -3.5775
C -0.6321 -0.3122 0.9401
Si -1.9607 -0.6364 -0.4085
C -3.7215 -0.2215 0.1029
C -1.6583 0.3011 -1.9931
C -2.0394 -2.4888 -0.6927
H -2.6946 2.7336 5.6564
H -2.9605 0.8005 1.9671
H -0.1329 0.9705 4.0703
H 1.9349 -0.3742 3.9021
H 2.4560 -1.5264 1.7864
H 2.4358 -3.3086 0.4364
H 0.9095 -3.9247 -0.2319
H 2.3011 -3.6751 -1.2923
H 3.1700 -0.9705 -1.9851
H 3.1838 2.4571 0.3268
H 3.9455 0.8622 0.8970
H 1.3671 2.2457 -1.2303
H 0.1544 2.8162 -2.9798
H 0.1375 1.7198 -4.3754
H 1.4118 2.9272 -4.2259
H -3.9270 0.8457 0.1772
H -4.0370 -0.7182 1.0219
H -4.3530 -0.6137 -0.6985
H -0.7498 -0.0297 -2.4914
H -2.5012 0.1403 -2.6694
H -1.5900 1.3716 -1.7949
H -1.1898 -2.8869 -1.2427
H -2.9407 -2.7148 -1.2670
H -2.1147 -3.0185 0.2591

Frequencies (harmonic, cm-1): 10, 18, 38, 47, 67, 75, 78, 82, 91, 93, 115, 123, 128, 131, 143, 153, 164, 175, 176, 184, 196, 207, 222, 228, 240, 259, 262, 275, 305, 325, 332, 341, 354, 380, 398, 416, 450, 458, 484, 497, 503, 514, 546, 569, 622, 636, 654, 669, 674, 682, 687, 695, 704, 713, 714, 723, 735, 746, 763, 776, 786, 820, 860, 865, 869, 873, 875, 884, 903, 912, 948, 974, 1003, 1005, 1026, 1040, 1059, 1061, 1067, 1142, 1164, 1198, 1218, 1233, 1252, 1261, 1269, 1278, 1282, 1291, 1303, 1324, 1327, 1379, 1404, 1422, 1436, 1454, 1462, 1466, 1467, 1470, 1475, 1477, 1477, 1483, 1494, 1494, 1528, 1595, 1621, 1700, 1759, 2178, 3020, 3025, 3026, 3042, 3057, 3092, 3100, 3104, 3105, 3122, 3127, 3134, 3137, 3141, 3142, 3159, 3167, 3177, 3186, 3205, 3214, 3278, 3459, 3630
Zero-point energy: 236.6 kcal/mol
Entropy at 298.15 K (vibrations below 60 cm^-1 counted as 60): 771.9 J/(mol K)
Rotational constants (GHz): 0.261, 0.156, 0.145

**C[Si](C)(C)[C@@H](O)[C@H](O)Cc1ccccc1, C12H20O2Si**

35
C[Si](C)(C)[C@@H](O)[C@H](O)Cc1ccccc1
C -3.3669 1.8817 -2.1127
Si -2.3873 0.4696 -1.3832
C -3.5037 -0.5849 -0.3239
C -1.6094 -0.5560 -2.7394
C -1.0171 1.2452 -0.3108
O -1.5910 1.7960 0.8863
C 0.1407 0.3200 0.0219
O -0.4265 -0.7739 0.7398
C 1.2352 1.0089 0.8399
C 2.3184 0.0432 1.2305
C 3.3352 -0.2883 0.3316
C 4.3016 -1.2293 0.6634
C 4.2644 -1.8619 1.9028
C 3.2586 -1.5426 2.8065
C 2.2943 -0.5953 2.4715
H -2.7649 2.4696 -2.8073
H -4.2421 1.5190 -2.6537
H -3.7124 2.5483 -1.3213
H -4.3175 -0.9966 -0.9233
H -3.9546 0.0025 0.4774
H -2.9508 -1.4097 0.1231
H -0.9014 0.0292 -3.3291
H -1.0778 -1.4131 -2.3238
H -2.3718 -0.9346 -3.4221
H -0.6053 2.1024 -0.8531
H -1.8641 1.0434 1.4193
H 0.5783 -0.0430 -0.9169
H 0.2934 -1.2959 1.1070
H 0.7773 1.4531 1.7228
H 1.6516 1.8171 0.2353
H 3.3700 0.2016 -0.6336
H 5.0850 -1.4681 -0.0423
H 5.0162 -2.5936 2.1618
H 3.2252 -2.0253 3.7731
H 1.5192 -0.3387 3.1826

Frequencies (harmonic, cm-1): 25, 40, 52, 60, 84, 114, 147, 153, 163, 176, 184, 189, 200, 221, 241, 264, 277, 342, 355, 392, 398, 416, 460, 523, 578, 624, 629, 665, 680, 701, 708, 713, 725, 758, 771, 787, 844, 863, 863, 865, 870, 884, 934, 945, 990, 1007, 1018, 1039, 1047, 1051, 1102, 1111, 1172, 1181, 1199, 1208, 1227, 1232, 1282, 1285, 1292, 1298, 1321, 1333, 1360, 1380, 1405, 1432, 1458, 1462, 1464, 1470, 1472, 1482, 1485, 1490, 1532, 1630, 1652, 2990, 3024, 3026, 3030, 3032, 3050, 3104, 3106, 3109, 3111, 3112, 3113, 3130, 3168, 3172, 3187, 3196, 3208, 3791, 3804
Zero-point energy: 185.7 kcal/mol
Entropy at 298.15 K (vibrations below 60 cm^-1 counted as 60): 571.2 J/(mol K)
Rotational constants (GHz): 1.248, 0.236, 0.229